Relaxed molecules: calculated positions (Å); atoms in the order of the SMILES, hydrogens last

{"atoms": ["C", "C", "O", "C", "C", "C", "N", "S", "C", "O", "H", "H", "H", "H", "H", "H", "H", "H", "H", "H", "H", "H", "H"],
 "positions": [[-0.613, 0.003, -3.437], [0.086, 0.569, -2.234], [0.131, 1.76, -2.015], [0.766, -0.431, -1.319], [0.926, 0.076, 0.109], [-0.36, -0.089, 0.901], [-1.504, 0.432, 0.201], [-0.25, 0.731, 2.55], [0.869, -0.441, 3.326], [-1.588, 0.5, 3.158], [0.015, -0.733, -3.937], [-0.883, 0.8, -4.122], [-1.514, -0.51, -3.098], [0.219, -1.375, -1.345], [1.747, -0.626, -1.761], [1.206, 1.131, 0.075], [1.728, -0.467, 0.605], [-0.551, -1.141, 1.135], [-1.355, 1.396, -0.073], [-2.316, 0.392, 0.807], [0.471, -1.448, 3.206], [0.909, -0.18, 4.38], [1.86, -0.352, 2.885]]}

Bonds of each atom but hydrogen, with their lengths:
C1: C2 1.502, H11 1.089, H12 1.085, H13 1.091
C2: C1 1.502, O3 1.212, C4 1.516
O3: C2 1.212
C4: C2 1.516, C5 1.524, H14 1.091, H15 1.094
C5: C4 1.524, C6 1.519, H16 1.092, H17 1.088
C6: C5 1.519, N7 1.439, S8 1.845, H18 1.095
N7: C6 1.439, H19 1.013, H20 1.014
S8: C6 1.845, C9 1.797, O10 1.488
C9: S8 1.797, H21 1.089, H22 1.087, H23 1.088
O10: S8 1.488

Double bonds: C2=O3, S8=O10

SMILES: CC(=O)CC[C@H](N)[S@](C)=O

{"atoms": ["C", "C", "C", "N", "C", "O", "C", "C", "C", "C", "H", "H", "H", "H", "H", "H", "H", "H", "H", "H", "H"],
 "positions": [[-2.182, 2.285, -0.168], [-1.707, 1.144, 0.322], [-0.256, 0.826, 0.531], [0.576, 1.967, 0.207], [1.628, 2.117, -0.356], [2.638, 2.398, -0.881], [0.155, -0.401, -0.262], [-0.468, -1.76, 0.131], [0.906, -2.41, -0.141], [1.549, -1.013, 0.002], [-1.517, 3.094, -0.435], [-3.243, 2.432, -0.303], [-2.385, 0.342, 0.592], [-0.101, 0.607, 1.593], [0.01, -0.204, -1.326], [-1.327, -2.111, -0.434], [-0.708, -1.779, 1.196], [1.239, -3.193, 0.535], [0.974, -2.771, -1.165], [2.361, -0.749, -0.67], [1.862, -0.823, 1.031]]}

Bonds of each atom but hydrogen, with their lengths:
C1: C2 1.330, H11 1.081, H12 1.080
C2: C1 1.330, C3 1.500, H13 1.084
C3: C2 1.500, N4 1.449, C7 1.518, H14 1.095
N4: C3 1.449, C5 1.203
C5: N4 1.203, O6 1.172
O6: C5 1.172
C7: C3 1.518, C8 1.546, C10 1.545, H15 1.092
C8: C7 1.546, C9 1.544, H16 1.086, H17 1.092
C9: C8 1.544, C10 1.545, H18 1.087, H19 1.088
C10: C7 1.545, C9 1.545, H20 1.087, H21 1.092

Double bonds: C1=C2, N4=C5, C5=O6

SMILES: C=C[C@H](N=C=O)C1CCC1

{"atoms": ["N", "C", "C", "C", "O", "C", "O", "C", "C", "O", "H", "H", "H", "H", "H", "H", "H", "H", "H", "H", "H", "H", "H", "H", "H"],
 "positions": [[-1.739, -2.759, -0.983], [-1.569, -1.638, -1.921], [-1.269, -0.352, -1.164], [0.073, -0.379, -0.445], [0.128, -1.402, 0.539], [0.356, 0.924, 0.296], [-0.55, 1.033, 1.393], [1.802, 1.023, 0.759], [2.106, 2.337, 1.46], [1.468, 2.456, 2.717], [-1.777, -3.639, -1.48], [-2.618, -2.664, -0.488], [-0.725, -1.881, -2.569], [-2.441, -1.494, -2.566], [-2.06, -0.147, -0.44], [-1.261, 0.477, -1.875], [0.867, -0.534, -1.188], [-0.398, -2.146, 0.197], [0.131, 1.766, -0.364], [-0.569, 0.147, 1.777], [2.45, 0.936, -0.118], [2.028, 0.186, 1.422], [1.824, 3.171, 0.805], [3.176, 2.418, 1.65], [0.561, 2.158, 2.585]]}

Bonds of each atom but hydrogen, with their lengths:
N1: C2 1.472, H11 1.011, H12 1.013
C2: N1 1.472, C3 1.522, H13 1.091, H14 1.094
C3: C2 1.522, C4 1.523, H15 1.092, H16 1.092
C4: C3 1.523, O5 1.420, C6 1.525, H17 1.098
O5: C4 1.420, H18 0.973
C6: C4 1.525, O7 1.427, C8 1.522, H19 1.093
O7: C6 1.427, H20 0.966
C8: C6 1.522, C9 1.520, H21 1.094, H22 1.091
C9: C8 1.520, O10 1.415, H23 1.097, H24 1.090
O10: C9 1.415, H25 0.964

SMILES: NCC[C@H](O)[C@@H](O)CCO

{"atoms": ["N", "C", "C", "C", "N", "Cl", "H", "H", "H", "H", "H"],
 "positions": [[-0.475, 0.229, 2.631], [-0.098, 0.574, 1.594], [0.333, 0.974, 0.256], [0.294, -0.199, -0.715], [-0.983, -0.799, -0.744], [1.652, -1.349, -0.264], [1.338, 1.385, 0.307], [-0.346, 1.745, -0.109], [0.568, 0.142, -1.708], [-1.029, -1.553, -1.412], [-1.255, -1.149, 0.165]]}

Bonds of each atom but hydrogen, with their lengths:
N1: C2 1.156
C2: N1 1.156, C3 1.462
C3: C2 1.462, C4 1.523, H7 1.087, H8 1.090
C4: C3 1.523, N5 1.411, Cl6 1.836, H9 1.085
N5: C4 1.411, H10 1.008, H11 1.011
Cl6: C4 1.836

Triple bond: N1#C2

SMILES: N#CC[C@H](N)Cl

{"atoms": ["C", "C", "O", "C", "C", "O", "C", "C", "Cl", "H", "H", "H", "H", "H", "H", "H", "H", "H"],
 "positions": [[1.058, 0.438, 2.975], [1.07, -0.147, 1.592], [1.801, -1.109, 1.326], [0.21, 0.451, 0.593], [0.184, -0.034, -0.675], [0.924, -1.064, -1.064], [-0.663, 0.532, -1.767], [-1.574, -0.506, -2.395], [-2.791, -1.082, -1.223], [1.373, 1.481, 2.936], [1.726, -0.124, 3.619], [0.046, 0.418, 3.38], [-0.426, 1.282, 0.856], [1.435, -1.347, -0.26], [-1.246, 1.368, -1.388], [0.003, 0.903, -2.551], [-1.011, -1.375, -2.72], [-2.12, -0.086, -3.233]]}

Bonds of each atom but hydrogen, with their lengths:
C1: C2 1.502, H10 1.090, H11 1.085, H12 1.090
C2: C1 1.502, O3 1.237, C4 1.447
O3: C2 1.237
C4: C2 1.447, C5 1.358, H13 1.079
C5: C4 1.358, O6 1.327, C7 1.493
O6: C5 1.327, H14 0.994
C7: C5 1.493, C8 1.517, H15 1.087, H16 1.094
C8: C7 1.517, Cl9 1.785, H17 1.085, H18 1.085
Cl9: C8 1.785

Double bonds: C2=O3, C4=C5

SMILES: CC(=O)/C=C(\O)CCCl

{"atoms": ["O", "N", "O", "C", "C", "C", "C", "C", "C", "C", "C", "C", "C", "C", "S", "C", "C", "H", "H", "H", "H", "H", "H", "H", "H", "H"],
 "positions": [[1.987, 2.756, -4.906], [2.098, 1.703, -4.294], [2.95, 0.855, -4.516], [1.141, 1.439, -3.215], [0.149, 2.371, -2.958], [-0.751, 2.111, -1.934], [-0.66, 0.941, -1.179], [-1.625, 0.707, -0.094], [-1.637, -0.362, 0.667], [-1.6, -1.424, 1.438], [-0.817, -1.531, 2.662], [-0.742, -2.617, 3.496], [0.123, -2.403, 4.602], [0.688, -1.16, 4.585], [0.175, -0.244, 3.231], [0.356, 0.022, -1.466], [1.261, 0.265, -2.484], [0.093, 3.27, -3.55], [-1.533, 2.826, -1.718], [-2.362, 1.484, 0.08], [-2.183, -2.297, 1.165], [-1.288, -3.53, 3.318], [0.317, -3.134, 5.372], [1.377, -0.733, 5.294], [0.434, -0.883, -0.879], [2.052, -0.431, -2.718]]}

Bonds of each atom but hydrogen, with their lengths:
O1: N2 1.223
N2: O1 1.223, O3 1.222, C4 1.466
O3: N2 1.222
C4: N2 1.466, C5 1.385, C17 1.388
C5: C4 1.385, C6 1.388, H18 1.078
C6: C5 1.388, C7 1.395, H19 1.081
C7: C6 1.395, C8 1.471, C16 1.400
C8: C7 1.471, C9 1.312, H20 1.085
C9: C8 1.312, C10 1.313
C10: C9 1.313, C11 1.457, H21 1.085
C11: C10 1.457, C12 1.371, S15 1.722
C12: C11 1.371, C13 1.420, H22 1.079
C13: C12 1.420, C14 1.365, H23 1.079
C14: C13 1.365, S15 1.713, H24 1.077
S15: C11 1.722, C14 1.713
C16: C7 1.400, C17 1.384, H25 1.082
C17: C4 1.388, C16 1.384, H26 1.079

Double bonds: O1=N2, C8=C9, C9=C10
Aromatic bonds: C4:C5, C4:C17, C5:C6, C6:C7, C7:C16, C11:C12, C11:S15, C12:C13, C13:C14, C14:S15, C16:C17

SMILES: O=[N+]([O-])c1ccc(C=C=Cc2cccs2)cc1